Bond dissociation enthalpies, computed (gas phase, 298.15 K, from a machine-learned potential, ±0.6 kcal/mol)

CN(C)c1ccc2ccc(CN)nc2c1

bond	radicals formed	bond dissociation enthalpy (kcal/mol)
C-H	CN(C)c1[c]c2nc(CN)ccc2cc1 + [H] (hydrogen atom)	113.9
C-H	CN(C)c1ccc2c[c]c(CN)nc2c1 + [H] (hydrogen atom)	113.0
C-H	CN(C)c1c[c]c2ccc(CN)nc2c1 + [H] (hydrogen atom)	112.6
C-H	CN(C)c1ccc2[c]cc(CN)nc2c1 + [H] (hydrogen atom)	112.0
C-H	CN(C)c1[c]cc2ccc(CN)nc2c1 + [H] (hydrogen atom)	111.1
N-H	CN(C)c1ccc2ccc(C[NH])nc2c1 + [H] (hydrogen atom)	99.5
C-N	C[N]C + NCc1ccc2cc[c]cc2n1	95.5
C-C	CN(C)c1ccc2cc[c]nc2c1 + [CH2]N	91.2
C-H	[CH2]N(C)c1ccc2ccc(CN)nc2c1 + [H] (hydrogen atom)	90.1
C-H	CN(C)c1ccc2ccc([CH]N)nc2c1 + [H] (hydrogen atom)	75.8
C-N	[CH2]c1ccc2ccc(N(C)C)cc2n1 + [NH2] (amino radical)	75.0
C-N	[CH3] (methyl radical) + C[N]c1ccc2ccc(CN)nc2c1	69.8

CN(C)c1ccc2ccc(Cl)nc2c1

bond	radicals formed	bond dissociation enthalpy (kcal/mol)
C-H	CN(C)c1ccc2c[c]c(Cl)nc2c1 + [H] (hydrogen atom)	114.8
C-H	CN(C)c1[c]c2nc(Cl)ccc2cc1 + [H] (hydrogen atom)	114.3
C-H	CN(C)c1c[c]c2ccc(Cl)nc2c1 + [H] (hydrogen atom)	112.7
C-H	CN(C)c1ccc2[c]cc(Cl)nc2c1 + [H] (hydrogen atom)	112.6
C-H	CN(C)c1[c]cc2ccc(Cl)nc2c1 + [H] (hydrogen atom)	111.2
C-N	C[N]C + Clc1ccc2cc[c]cc2n1	96.2
C-Cl	CN(C)c1ccc2cc[c]nc2c1 + [Cl] (chlorine atom)	92.5
C-H	[CH2]N(C)c1ccc2ccc(Cl)nc2c1 + [H] (hydrogen atom)	90.1
C-N	[CH3] (methyl radical) + C[N]c1ccc2ccc(Cl)nc2c1	70.5